Proton affinities (computed, gas phase, 298.15 K, ±1.9 kJ/mol):

C=CCNCO:

ion formed	atom	proton affinity (kJ/mol)
C=CC[NH2+]CO	N	919

C#CC1CC(S)C(=O)O1:

ion formed	atom	proton affinity (kJ/mol)
C#CC1CC(S)C(=[OH+])O1	O	824
C#CC1CC([SH2+])C(=O)O1	S	772
C#CC1CC(S)C(=O)[OH+]1	O	752

Cc1oc(C#N)cc1N:

ion formed	atom	proton affinity (kJ/mol)
Cc1oc(C#N)cc1[NH3+]	N	837
Cc1oc(C#[NH+])cc1N	N	828

FC(F)n1ncnn1:

ion formed	atom	proton affinity (kJ/mol)
FC(F)n1nc[nH+]n1	N	815
FC(F)n1ncn[nH+]1	N	761
FC(F)n1nnc[nH+]1	N	758

Fc1ncncn1:

ion formed	atom	proton affinity (kJ/mol)
Fc1nc[nH+]cn1	N	820
Fc1ncnc[nH+]1	N	802

CC(=O)NC=CC#N:

ion formed	atom	proton affinity (kJ/mol)
CC(=[OH+])NC=CC#N	O	835
CC(=O)NC=CC#[NH+]	N	828